Bonds broken and formed, computed (gas phase, 298.15 K, bond dissociation enthalpies in kJ/mol, ±2 kJ/mol):

CC(=O)Oc1ccncc1N + CCl -> CC(=O)Oc1ccncc1C + NCl: ΔH 96 kJ/mol
  broken: C-N in CC(=O)Oc1ccncc1N 442, C-Cl in CCl 350
  formed: C-C in CC(=O)Oc1ccncc1C 440, N-Cl in NCl 256